Computed tautomeric equilibria (gas phase, 298.15 K, from a machine-learned potential, ±0.7 kcal/mol)

tautomer A: tautomer B, ΔH (A to B) (kcal/mol), ΔG (A to B) (kcal/mol), B at equilibrium (%)
C=C(O)CC(=O)c1cccc(C=O)c1: CC(=O)CC(=O)c1cccc(C=O)c1, -11.3, -11.9, >99
CC(O)=CC(=O)c1cccc(C=O)c1: CC(=O)CC(=O)c1cccc(C=O)c1, 3.7, 2.9, <1
CC(=O)C=C(O)c1cccc(C=O)c1: CC(=O)CC(=O)c1cccc(C=O)c1, 3.3, 2.9, <1
C=C(O)C=C(O)c1cccc(C=O)c1: CC(=O)CC(=O)c1cccc(C=O)c1, -15.0, -15.7, >99
C=C(O)C=C(O)c1cccc(NC(=C)O)c1: CC(=O)CC(=O)c1cccc(NC(C)=O)c1, -40.1, -41.4, >99
CC(=O)CC(=O)c1cccc(N=C(C)O)c1: CC(=O)CC(=O)c1cccc(NC(C)=O)c1, -10.1, -10.6, >99
C=C(O)Nc1cccc(C(O)=CC(C)=O)c1: CC(=O)CC(=O)c1cccc(NC(C)=O)c1, -21.5, -22.5, >99
C=C(O)Nc1cccc(C(=O)CC(C)=O)c1: CC(=O)CC(=O)c1cccc(NC(C)=O)c1, -24.5, -25.0, >99
CC(=O)C=C(O)c1cccc(S(C)(=O)=O)c1: CC(=O)CC(=O)c1cccc(S(C)(=O)=O)c1, 3.0, 2.8, <1
C=C(O)CC(=O)c1cccc(S(C)(=O)=O)c1: CC(=O)CC(=O)c1cccc(S(C)(=O)=O)c1, -11.9, -12.4, >99
CC(O)=CC(=O)c1cccc(S(C)(=O)=O)c1: CC(=O)CC(=O)c1cccc(S(C)(=O)=O)c1, 3.4, 2.8, <1
C=C(O)C=C(O)c1cccc(S(C)(=O)=O)c1: CC(=O)CC(=O)c1cccc(S(C)(=O)=O)c1, -15.4, -16.0, >99
C=C(O)NCC(=O)c1cccc(C#N)c1: CC(=O)NCC(=O)c1cccc(C#N)c1, -25.1, -25.9, >99
C=C(O)NC=C(O)c1cccc(C#N)c1: CC(=O)NCC(=O)c1cccc(C#N)c1, -32.0, -33.0, >99
CC(=O)NC=C(O)c1cccc(C#N)c1: CC(=O)NCC(=O)c1cccc(C#N)c1, -5.7, -6.7, >99
CC(O)=NC=C(O)c1cccc(C#N)c1: CC(=O)NCC(=O)c1cccc(C#N)c1, -15.0, -15.6, >99
CC(O)=NC=C(O)c1cccc(C(C)(C)C)c1: CC(=O)NCC(=O)c1cccc(C(C)(C)C)c1, -17.3, -17.9, >99
CC(O)=NCC(=O)c1cccc(C(C)(C)C)c1: CC(=O)NCC(=O)c1cccc(C(C)(C)C)c1, -13.7, -15.4, >99
C=C(O)NC=C(O)c1cccc(C(C)(C)C)c1: CC(=O)NCC(=O)c1cccc(C(C)(C)C)c1, -34.0, -35.0, >99
CC(=O)NC=C(O)c1cccc(C(C)(C)C)c1: CC(=O)NCC(=O)c1cccc(C(C)(C)C)c1, -8.1, -9.1, >99
C=C(O)NCC(=O)c1cccc(C(C)C)c1: CC(=O)NCC(=O)c1cccc(C(C)C)c1, -25.4, -26.4, >99
C=C(O)NC=C(O)c1cccc(C(C)C)c1: CC(=O)NCC(=O)c1cccc(C(C)C)c1, -34.2, -34.9, >99
CC(=O)NC=C(O)c1cccc(C(C)C)c1: CC(=O)NCC(=O)c1cccc(C(C)C)c1, -8.1, -9.2, >99
CC(O)=NCC(=O)c1cccc(C(C)C)c1: CC(=O)NCC(=O)c1cccc(C(C)C)c1, -13.8, -15.5, >99
CC(O)=NCC(=O)c1cccc(C(N)=O)c1: CC(=O)NCC(=O)c1cccc(C(N)=O)c1, -16.2, -16.5, >99
C=C(O)NCC(=O)c1cccc(C(=N)O)c1: CC(=O)NCC(=O)c1cccc(C(N)=O)c1, -38.7, -38.5, >99
C=C(O)NC=C(O)c1cccc(C(=N)O)c1: CC(=O)NCC(=O)c1cccc(C(N)=O)c1, -46.1, -46.1, >99
CC(=O)NC=C(O)c1cccc(C(=N)O)c1: CC(=O)NCC(=O)c1cccc(C(N)=O)c1, -20.0, -20.1, >99
CC(O)=NC=C(O)c1cccc(C2CC2)c1: CC(=O)NCC(=O)c1cccc(C2CC2)c1, -17.4, -18.2, >99
C=C(O)NC=C(O)c1cccc(C2CC2)c1: CC(=O)NCC(=O)c1cccc(C2CC2)c1, -34.3, -35.1, >99
C=C(O)NCC(=O)c1cccc(C2CC2)c1: CC(=O)NCC(=O)c1cccc(C2CC2)c1, -26.5, -27.2, >99
CC(=O)NC=C(O)c1cccc(C2CC2)c1: CC(=O)NCC(=O)c1cccc(C2CC2)c1, -8.2, -9.3, >99